**Computed reaction enthalpies from bond strengths (isolated molecules, 298.15 K, bond dissociation enthalpies in kcal/mol, from a machine-learned potential, ±0.5 kcal/mol)**

CC(=O)Oc1cc(C(C)=O)no1 + hydrogen sulfide (S) → CC(=O)S + CC(=O)Oc1ccno1
Broken: C-C in CC(=O)Oc1cc(C(C)=O)no1 101.0, S-H in hydrogen sulfide (S) 90.9
Formed: C-S in CC(=O)S 74.1, C-H in CC(=O)Oc1ccno1 116.4
ΔH = 191.9 - 190.5 = 1.4 kcal/mol

CC(=O)Oc1cc(C)on1 + chloromethane (CCl) → methane (C) + CC(=O)Oc1noc(C)c1Cl
Broken: H-C in CC(=O)Oc1cc(C)on1 121.5, C-Cl in chloromethane (CCl) 83.6
Formed: H-C in methane (C) 104.7, C-Cl in CC(=O)Oc1noc(C)c1Cl 101.0
ΔH = 205.1 - 205.7 = -0.6 kcal/mol

CC(=O)Oc1cc(CN)on1 + hydrogen sulfide (S) → CC(=O)OS + NCc1ccno1
Broken: O-C in CC(=O)Oc1cc(CN)on1 102.6, S-H in hydrogen sulfide (S) 90.9
Formed: O-S in CC(=O)OS 61.0, C-H in NCc1ccno1 116.6
ΔH = 193.5 - 177.6 = 15.9 kcal/mol

CC(=O)Oc1cc(CO)no1 + hydrogen chloride (Cl) → OCCl + CC(=O)Oc1ccno1
Broken: C-C in CC(=O)Oc1cc(CO)no1 104.4, Cl-H in hydrogen chloride (Cl) 103.0
Formed: C-Cl in OCCl 83.2, C-H in CC(=O)Oc1ccno1 116.4
ΔH = 207.4 - 199.6 = 7.8 kcal/mol

CC(=O)Oc1cc(S(C)(=O)=O)on1 + chlorine (ClCl) → CC(=O)Oc1noc(S(C)(=O)=O)c1Cl + hydrogen chloride (Cl)
Broken: C-H in CC(=O)Oc1cc(S(C)(=O)=O)on1 123.4, Cl-Cl in chlorine (ClCl) 57.8
Formed: C-Cl in CC(=O)Oc1noc(S(C)(=O)=O)c1Cl 100.1, H-Cl in hydrogen chloride (Cl) 103.0
ΔH = 181.2 - 203.1 = -21.9 kcal/mol